## Isomers (computed, gas phase, 298.15 K, ±0.2 kcal/mol)

### C8H13NO2

isomer: relative enthalpy (kcal/mol)
- C=C[C@H](O/C=C/C=O)N(C)C: 0.0
- C=C[C@H](O/C=C\C=O)N(C)C: 1.9

### C13H17NO2

- C=C[C@H](COC)N/C=C\Oc1ccccc1: 0.0
- C=C[C@H](COC)N/C=C/Oc1ccccc1: 1.9

### C9H14O2

- CC(=O)C[C@H]1C[C@H]1CC(C)=O: 0.0
- CC(=O)C[C@H]1C[C@@H]1CC(C)=O: 1.0

### C5H9ClFNO2S

- C[C@]1(Cl)O[C@](F)(NO)CCS1: 0.0
- C[C@]1(Cl)O[C@@](F)(NO)CCS1: 0.7

### C16H29N3O

- CN/C(=C(\NC(C)=O)C1CCC1)C1(N)CCCCCC1: 0.0
- CN/C(=C(/NC(C)=O)C1CCC1)C1(N)CCCCCC1: 0.7

### C13H17N

- C=CC/C=C/c1cccc(N(C)C)c1: 0.0
- C=CC/C=C\c1cccc(N(C)C)c1: 0.6

### C8H18ClNOSi

- CO/C(CCCl)=N/C[Si](C)(C)C: 0.0
- CO/C(CCCl)=N\C[Si](C)(C)C: 2.7

### C13H20N4O3

- O=[N+]([O-])[C@H]1CC[C@H](CNc2cc[nH]c2)[C@@H]2[C@H]1C[C@H]2NO: 0.0
- O=[N+]([O-])[C@H]1CC[C@H](CNc2cc[nH]c2)[C@@H]2[C@@H]1C[C@H]2NO: 4.0
- O=[N+]([O-])[C@H]1CC[C@@H](CNc2cc[nH]c2)[C@H]2[C@H]1C[C@H]2NO: 6.2
- O=[N+]([O-])[C@H]1CC[C@H](CNc2cc[nH]c2)[C@H]2[C@H]1C[C@@H]2NO: 7.9